## Geometry of CN[C@H]1CCCc2c([Si](C)(C)CO)ccc(NC(C)=O)c2CS1, C17H28N2O2SSi, calculated (isolated molecules, Å, at the energy minimum)

51
CN[C@H]1CCCc2c([Si](C)(C)CO)ccc(NC(C)=O)c2CS1 C17H28N2O2SSi
C -0.060 -2.523 0.940
H -2.594 3.124 -4.315
N 0.938 -3.763 2.790
C -0.884 -1.427 -3.605
H -0.076 4.216 1.426
H 0.035 -3.800 3.246
O -0.697 3.379 4.495
H 1.839 0.597 -3.485
H -0.141 5.244 2.885
H -0.466 1.247 3.438
H 1.390 -0.970 -1.843
H -0.412 -2.422 -1.154
C 1.165 -1.014 -0.777
H 1.852 -4.944 4.236
H 0.944 0.820 -4.990
H -0.033 -2.059 -3.356
O -1.894 2.694 -3.821
C -0.607 4.421 2.352
C 1.044 -2.563 2.005
H -1.627 4.712 2.106
H 0.979 2.109 -3.785
H 2.130 -1.005 -0.272
C 0.398 0.652 0.947
H -1.769 -1.848 -3.126
H 1.755 1.081 2.526
S 1.032 -1.065 3.098
C -0.603 0.719 -1.282
H 2.108 -3.208 4.504
C -0.547 1.591 1.391
C 0.447 -2.343 -0.488
H -0.586 -3.477 0.990
Si -0.620 0.366 -3.131
H -1.030 -1.486 -4.686
H 2.379 -0.088 1.384
C -1.507 2.084 0.518
C 2.014 -3.988 3.745
H 2.957 -4.044 3.201
C -1.499 1.686 -0.810
C 0.937 1.028 -3.919
H -3.023 0.972 -3.438
N -0.532 1.981 2.747
C -0.629 3.239 3.289
H 2.031 -2.568 1.535
C 0.324 0.169 -0.371
H -2.137 0.960 -4.959
C -2.081 1.276 -3.911
H -2.209 2.138 -1.489
C 1.479 0.231 1.903
H -0.783 -1.743 1.180
H -2.254 2.778 0.877
H 1.120 -3.167 -0.738

Rotational constants (GHz): 0.252, 0.166, 0.108